Calculated geometry (gas phase, Å, at the energy minimum)

CS[C@H]1CC[C@H]([Si](C)(C)C)[C@@H](Br)[C@H]1O, C10H21BrOSSi

35
CS[C@H]1CC[C@H]([Si](C)(C)C)[C@@H](Br)[C@H]1O
C -0.058 -2.708 3.831
S 1.065 -3.214 2.514
C 0.751 -1.999 1.207
C -0.719 -1.776 0.887
C -0.866 -0.883 -0.342
C -0.153 0.477 -0.186
Si -0.393 1.538 -1.749
C 0.926 1.094 -2.998
C -0.364 3.367 -1.376
C -2.073 1.145 -2.475
C 1.297 0.191 0.177
Br 2.319 1.851 0.486
C 1.465 -0.668 1.431
O 0.898 -0.046 2.566
H 0.145 -1.689 4.144
H -1.096 -2.813 3.527
H 0.136 -3.393 4.653
H 1.227 -2.468 0.340
H -1.207 -1.299 1.738
H -1.204 -2.739 0.720
H -0.463 -1.409 -1.217
H -1.923 -0.714 -0.544
H -0.610 1.000 0.661
H 0.920 0.026 -3.228
H 1.923 1.361 -2.644
H 0.753 1.629 -3.933
H -1.051 3.607 -0.562
H -0.687 3.928 -2.255
H 0.626 3.718 -1.092
H -2.152 0.112 -2.812
H -2.873 1.326 -1.754
H -2.258 1.790 -3.336
H 1.825 -0.281 -0.652
H 2.529 -0.859 1.593
H 1.344 0.800 2.681

Rotational constants (GHz): 0.602, 0.273, 0.212

CS[C@H]1CC[C@H]([Si](C)(C)C)[C@@H](Br)[C@@H]1O, C10H21BrOSSi

35
CS[C@H]1CC[C@H]([Si](C)(C)C)[C@@H](Br)[C@@H]1O
C -3.651 -1.646 -3.019
S -3.565 -0.141 -2.032
C -1.857 -0.177 -1.429
C -1.454 1.255 -1.098
C -0.031 1.328 -0.561
C 0.171 0.450 0.688
Si 1.954 0.614 1.342
C 3.052 -0.581 0.415
C 2.069 0.332 3.184
C 2.536 2.362 1.014
C -0.249 -0.964 0.316
Br -0.111 -2.178 1.868
C -1.679 -1.073 -0.207
O -1.982 -2.395 -0.598
H -4.607 -1.615 -3.536
H -3.592 -2.528 -2.391
H -2.852 -1.658 -3.757
H -1.226 -0.564 -2.236
H -2.145 1.655 -0.350
H -1.561 1.870 -1.991
H 0.666 1.013 -1.346
H 0.214 2.363 -0.325
H -0.512 0.809 1.469
H 4.092 -0.451 0.718
H 3.003 -0.415 -0.663
H 2.776 -1.618 0.612
H 1.905 -0.708 3.459
H 3.061 0.626 3.534
H 1.338 0.940 3.719
H 1.875 3.097 1.477
H 2.600 2.590 -0.050
H 3.530 2.502 1.444
H 0.432 -1.405 -0.413
H -2.366 -0.730 0.576
H -1.834 -2.961 0.166

Rotational constants (GHz): 0.608, 0.268, 0.205

COC(=O)C(=S)Cc1ccc(C(F)(F)F)cc1, C11H9F3O2S

26
COC(=O)C(=S)Cc1ccc(C(F)(F)F)cc1
C 3.078 1.986 -1.531
O 1.657 2.044 -1.715
C 0.974 2.323 -0.613
O 1.464 2.506 0.475
C -0.517 2.403 -0.835
S -1.143 3.048 -2.177
C -1.323 1.888 0.328
C -1.122 0.397 0.477
C -0.220 -0.118 1.406
C -0.034 -1.489 1.521
C -0.749 -2.353 0.699
C -0.509 -3.829 0.804
F -1.532 -4.542 0.322
F -0.316 -4.213 2.071
F 0.582 -4.202 0.117
C -1.645 -1.853 -0.239
C -1.826 -0.480 -0.347
H 3.448 2.945 -1.179
H 3.484 1.749 -2.507
H 3.330 1.214 -0.808
H -0.981 2.395 1.230
H -2.370 2.121 0.155
H 0.337 0.560 2.039
H 0.658 -1.886 2.250
H -2.201 -2.529 -0.870
H -2.524 -0.086 -1.074

Rotational constants (GHz): 0.788, 0.200, 0.184

CC(C)C[C@H](CC=O)S(C)(=O)=O, C8H16O3S

28
CC(C)C[C@H](CC=O)S(C)(=O)=O
C 1.218 -1.138 -1.726
C 0.196 -0.014 -1.847
C 0.596 0.955 -2.954
C 0.033 0.763 -0.539
C -0.394 -0.085 0.653
C -1.816 -0.633 0.564
C -1.992 -1.900 1.369
O -1.113 -2.714 1.512
S -0.324 0.870 2.171
C 1.392 0.898 2.585
O -1.007 0.115 3.186
O -0.745 2.214 1.893
H 2.181 -0.741 -1.396
H 1.371 -1.620 -2.691
H 0.908 -1.907 -1.019
H -0.767 -0.453 -2.120
H 0.681 0.442 -3.911
H 1.564 1.408 -2.730
H -0.133 1.758 -3.060
H -0.690 1.569 -0.671
H 0.990 1.247 -0.317
H 0.286 -0.923 0.815
H -2.038 -0.894 -0.474
H -2.553 0.112 0.867
H -2.994 -2.074 1.792
H 1.464 1.494 3.492
H 1.726 -0.119 2.770
H 1.955 1.368 1.784

Rotational constants (GHz): 1.001, 0.607, 0.464

N#C[C@H]1CC[C@](CN)([N+](=O)[O-])C[C@@H](N(CCO)Cc2cc[nH]c2)S1, C15H23N5O3S

47
N#C[C@H]1CC[C@](CN)([N+](=O)[O-])C[C@@H](N(CCO)Cc2cc[nH]c2)S1
N 3.250 -1.729 -0.954
C 3.087 -0.824 -0.251
C 2.854 0.327 0.628
C 2.652 1.630 -0.163
C 1.831 1.521 -1.444
C 0.342 1.224 -1.356
C -0.210 0.949 -2.760
N 0.067 2.051 -3.669
N -0.406 2.456 -0.855
O 0.234 3.434 -0.505
O -1.624 2.371 -0.802
C -0.058 0.053 -0.455
C -0.027 0.329 1.052
N -1.106 -0.315 1.771
C -1.473 0.424 2.986
C -2.382 1.591 2.640
O -3.541 1.139 1.974
C -0.974 -1.761 2.033
C -0.722 -2.571 0.808
C -1.642 -2.858 -0.241
C -0.959 -3.549 -1.211
N 0.334 -3.699 -0.784
C 0.486 -3.115 0.441
S 1.596 -0.053 1.884
H 3.752 0.439 1.238
H 3.642 1.984 -0.455
H 2.233 2.374 0.512
H 1.949 2.451 -1.997
H 2.258 0.725 -2.061
H -1.287 0.827 -2.673
H 0.209 -0.011 -3.078
H 0.952 1.940 -4.140
H -0.647 2.118 -4.378
H -1.089 -0.206 -0.688
H 0.549 -0.808 -0.730
H -0.171 1.396 1.213
H -0.593 0.769 3.544
H -2.028 -0.256 3.630
H -2.709 2.081 3.556
H -1.855 2.336 2.034
H -3.223 0.598 1.244
H -0.179 -1.958 2.762
H -1.916 -2.062 2.491
H -2.683 -2.583 -0.276
H -1.285 -3.955 -2.151
H 1.074 -4.131 -1.303
H 1.440 -3.095 0.936

Rotational constants (GHz): 0.248, 0.232, 0.185

CC(=O)[C@H](Oc1ccnnc1)[Si](C)(C)C, C10H16N2O2Si

31
CC(=O)[C@H](Oc1ccnnc1)[Si](C)(C)C
C -0.314 0.998 2.257
C 0.780 0.290 1.507
O 1.841 -0.003 2.020
C 0.511 -0.124 0.080
O -0.567 0.601 -0.526
C -0.323 1.873 -0.906
C 0.849 2.575 -0.727
C 0.860 3.886 -1.212
N -0.160 4.482 -1.812
N -1.297 3.793 -1.973
C -1.377 2.547 -1.541
Si 0.032 -1.981 -0.025
C -1.477 -2.249 1.035
C -0.344 -2.310 -1.818
C 1.477 -2.978 0.582
H -0.043 1.057 3.306
H -1.264 0.480 2.131
H -0.444 2.005 1.856
H 1.433 0.006 -0.495
H 1.722 2.165 -0.241
H 1.747 4.495 -1.108
H -2.321 2.042 -1.700
H -1.841 -3.272 0.926
H -2.284 -1.575 0.745
H -1.258 -2.088 2.092
H 0.525 -2.113 -2.447
H -0.634 -3.352 -1.965
H -1.163 -1.679 -2.163
H 1.740 -2.710 1.605
H 2.358 -2.818 -0.040
H 1.237 -4.042 0.556

Rotational constants (GHz): 0.951, 0.326, 0.289